Computed proton affinities (isolated molecules, 298.15 K, from a machine-learned potential, ±0.5 kcal/mol):

**CCOc1cnon1**

ion formed: atom | proton affinity (kcal/mol)
CCOc1cno[nH+]1: N | 194.6
CCOc1c[nH+]on1: N | 191.6
CC[OH+]c1cnon1: O | 166.7

**CCOc1cnsn1**

CCOc1cns[nH+]1: N | 203.3
CCOc1c[nH+]sn1: N | 202.6
CC[OH+]c1cnsn1: O | 175.8